**Bonds broken and formed (computed, gas phase, 298.15 K, bond dissociation enthalpies in kcal/mol, ±0.5 kcal/mol)**

Cc1cc(C(C)C)on1 + chloromethane, CCl → Cc1cc(C)on1 + CC(C)Cl; broken C-C in Cc1cc(C(C)C)on1 109.4, C-Cl in chloromethane, CCl 83.6; formed C-C in Cc1cc(C)on1 112.0, C-Cl in CC(C)Cl 85.3; ΔH 193.0 - 197.3 = -4.3 kcal/mol

Cc1cc(C2CC2)no1 + chlorine, ClCl → Cc1cc(Cl)no1 + chlorocyclopropane, ClC1CC1; broken C-C in Cc1cc(C2CC2)no1 118.0, Cl-Cl in chlorine, ClCl 57.8; formed C-Cl in Cc1cc(Cl)no1 97.9, C-Cl in chlorocyclopropane, ClC1CC1 91.7; ΔH 175.8 - 189.6 = -13.8 kcal/mol

Cc1cc(C2CC2)on1 + hydrogen bromide, Br → Brc1cc(C2CC2)on1 + methane, C; broken C-C in Cc1cc(C2CC2)on1 108.6, Br-H in hydrogen bromide, Br 87.2; formed C-Br in Brc1cc(C2CC2)on1 83.1, C-H in methane, C 104.7; ΔH 195.8 - 187.8 = 8.0 kcal/mol